Calculated reaction enthalpies from bond strengths (isolated molecules, 298.15 K, bond dissociation enthalpies in kJ/mol, ±2 kJ/mol):

N#COc1ccncc1 + Cl (hydrogen chloride) → Clc1ccncc1 + N#CO; broken C-O in N#COc1ccncc1 326.8, Cl-H in Cl (hydrogen chloride) 431.1; formed C-Cl in Clc1ccncc1 401.6, O-H in N#CO 359.4; ΔH 757.9 - 761.0 = -3.1 kJ/mol